Calculated proton affinities (isolated molecules, 298.15 K, ±0.5 kcal/mol)

C1CNc2snnc2C1:

ion formed: atom; proton affinity (kcal/mol)
C1CNc2s[nH+]nc2C1: N; 221.2
C1CNc2sn[nH+]c2C1: N; 221.1
C1C[NH2+]c2snnc2C1: N; 202.3

C1COC2CCC2C1:

C1C[OH+]C2CCC2C1: O; 200.3

C1COC2CCCC2C1:

C1C[OH+]C2CCCC2C1: O; 199.8

C1COC2CCOC2C1:

C1COC2CC[OH+]C2C1: O; 200.6
C1C[OH+]C2CCOC2C1: O; 200.4

C1COC2CCSC2C1:

C1COC2CC[SH+]C2C1: S; 207.0
C1C[OH+]C2CCSC2C1: O; 198.3

C1COC2CNC2C1:

C1COC2C[NH2+]C2C1: N; 229.2
C1C[OH+]C2CNC2C1: O; 202.8

C1COC2COCC2C1:

C1COC2C[OH+]CC2C1: O; 201.7
C1C[OH+]C2COCC2C1: O; 196.1

C1COC2NCC2C1:

C1COC2[NH2+]CC2C1: N; 226.2

C1COC2NCNC2C1:

C1COC2NC[NH2+]C2C1: N; 227.2
C1COC2[NH2+]CNC2C1: N; 224.5

C1COC2NCOC2C1:

C1COC2[NH2+]COC2C1: N; 220.5
C1COC2NC[OH+]C2C1: O; 196.5

C1COC2OCC2C1:

C1C[OH+]C2OCC2C1: O; 197.0

C1COC2OCNC2C1:

C1COC2OC[NH2+]C2C1: N; 222.0
C1C[OH+]C2OCNC2C1: O; 204.5